# Electron affinities of radicals (calculated, isolated molecules, 298.15 K, ±0.3 kcal/mol)

| radical | anion | electron affinity (kcal/mol) |
| --- | --- | --- |
| C[NH] | C[NH-] | 10.7 |